Conformers, computed (gas phase, atoms numbered as in the SMILES, hydrogens last, ±0.4 kJ/mol)

CS/C(O)=C\C(=O)Cc1ccc(Cl)cc1

{"conformer": "1", "shape": "C1-S2-C3-O4 143°; S2-C3-O4-H19 -19°; C3-C5-C6-O7 -11°; C5-C6-C8-C9 -81°; C6-C8-C9-C10 -71°", "delta_e_kj_per_mol": 0.00}
{"conformer": "2", "shape": "C1-S2-C3-O4 -137°; S2-C3-O4-H19 17°; C3-C5-C6-O7 1°; C5-C6-C8-C9 173°; C6-C8-C9-C10 68°", "delta_e_kj_per_mol": 4.53}
{"conformer": "3", "shape": "C1-S2-C3-O4 68°; S2-C3-O4-H19 16°; C3-C5-C6-O7 -179°; C5-C6-C8-C9 70°; C6-C8-C9-C10 -153°", "delta_e_kj_per_mol": 6.33}

C=CO[C@H](Br)/C=C/C1CCC1

{"conformer": "1", "shape": "C1-C2-O3-C4 6°; C2-O3-C4-Br5 -77°; O3-C4-C6-C7 -130°; C6-C7-C8-C9 -131°", "delta_e_kj_per_mol": 0.00}
{"conformer": "2", "shape": "C1-C2-O3-C4 6°; C2-O3-C4-Br5 -77°; O3-C4-C6-C7 1°; C6-C7-C8-C9 129°", "delta_e_kj_per_mol": 0.56}
{"conformer": "3", "shape": "C1-C2-O3-C4 171°; C2-O3-C4-Br5 -71°; O3-C4-C6-C7 -130°; C6-C7-C8-C9 116°", "delta_e_kj_per_mol": 3.69}
{"conformer": "4", "shape": "C1-C2-O3-C4 5°; C2-O3-C4-Br5 -77°; O3-C4-C6-C7 -130°; C6-C7-C8-C9 129°", "delta_e_kj_per_mol": 3.92}
{"conformer": "5", "shape": "C1-C2-O3-C4 6°; C2-O3-C4-Br5 -78°; O3-C4-C6-C7 -131°; C6-C7-C8-C9 -52°", "delta_e_kj_per_mol": 7.64}

CN(C)CC(=O)O/N=C/Br

{"conformer": "1", "shape": "C1-N2-C4-C5 -66°; N2-C4-C5-O6 3°; C4-C5-O7-N8 -178°; C5-O7-N8-C9 -179°", "delta_e_kj_per_mol": 0.00}
{"conformer": "2", "shape": "C1-N2-C4-C5 -65°; N2-C4-C5-O6 0°; C4-C5-O7-N8 1°; C5-O7-N8-C9 -179°", "delta_e_kj_per_mol": 0.10}
{"conformer": "3", "shape": "C1-N2-C4-C5 165°; N2-C4-C5-O6 2°; C4-C5-O7-N8 2°; C5-O7-N8-C9 -179°", "delta_e_kj_per_mol": 3.08}

19
CN(C)CC(=O)O/N=C/Br conformer 1, 0.00 kJ/mol
C -0.74 -0.67 -2.26
N -0.07 -1.35 -1.17
C 1.37 -1.46 -1.38
C -0.42 -0.85 0.13
C 0.01 0.58 0.44
O 0.56 1.35 -0.28
O -0.35 0.85 1.75
N -0.03 2.17 2.13
C -0.37 2.31 3.34
Br -0.09 3.96 4.16
H -0.40 0.36 -2.40
H -1.81 -0.65 -2.07
H -0.57 -1.23 -3.18
H 1.87 -0.49 -1.46
H 1.54 -2.01 -2.31
H 1.81 -2.02 -0.57
H 0.02 -1.49 0.90
H -1.50 -0.90 0.27
H -0.82 1.54 3.96

19
CN(C)CC(=O)O/N=C/Br conformer 2, 0.10 kJ/mol
C 1.01 1.69 1.36
N 1.37 0.58 0.50
C 2.00 -0.51 1.22
C 0.31 0.16 -0.38
C -0.91 -0.43 0.30
O -1.06 -0.57 1.48
O -1.97 -0.84 -0.50
N -1.72 -0.66 -1.87
C -2.74 -1.04 -2.52
Br -2.71 -0.93 -4.38
H 0.58 2.49 0.76
H 0.30 1.41 2.15
H 1.92 2.07 1.82
H 2.91 -0.13 1.69
H 1.37 -0.95 2.00
H 2.29 -1.29 0.52
H -0.02 1.00 -0.99
H 0.69 -0.59 -1.09
H -3.64 -1.44 -2.06

19
CN(C)CC(=O)O/N=C/Br conformer 3, 3.08 kJ/mol
C 0.58 2.33 -0.64
N 0.84 0.92 -0.87
C 2.20 0.59 -0.49
C -0.12 0.13 -0.14
C -0.14 -1.31 -0.60
O 0.55 -1.80 -1.44
O -1.05 -2.15 0.02
N -1.86 -1.49 0.97
C -2.64 -2.35 1.48
Br -3.85 -1.79 2.78
H 1.29 2.92 -1.22
H 0.69 2.61 0.42
H -0.42 2.58 -0.96
H 2.89 1.19 -1.08
H 2.40 -0.46 -0.70
H 2.39 0.79 0.58
H 0.05 0.14 0.95
H -1.12 0.54 -0.28
H -2.66 -3.40 1.22

CN(C)CC(=O)O/N=C\Br

{"conformer": "1", "shape": "C1-N2-C4-C5 65°; N2-C4-C5-O6 0°; C4-C5-O7-N8 -180°; C5-O7-N8-C9 -180°", "delta_e_kj_per_mol": 0.00}
{"conformer": "2", "shape": "C1-N2-C4-C5 65°; N2-C4-C5-O6 -76°; C4-C5-O7-N8 -177°; C5-O7-N8-C9 176°", "delta_e_kj_per_mol": 2.98}
{"conformer": "3", "shape": "C1-N2-C4-C5 -70°; N2-C4-C5-O6 -2°; C4-C5-O7-N8 180°; C5-O7-N8-C9 -180°", "delta_e_kj_per_mol": 2.99}
{"conformer": "4", "shape": "C1-N2-C4-C5 66°; N2-C4-C5-O6 0°; C4-C5-O7-N8 0°; C5-O7-N8-C9 180°", "delta_e_kj_per_mol": 3.15}
{"conformer": "5", "shape": "C1-N2-C4-C5 65°; N2-C4-C5-O6 -132°; C4-C5-O7-N8 -178°; C5-O7-N8-C9 -175°", "delta_e_kj_per_mol": 5.56}

19
CN(C)CC(=O)O/N=C\Br conformer 1, 0.00 kJ/mol
C -2.09 -0.94 -0.83
N -1.75 0.06 0.16
C -1.96 1.42 -0.32
C -0.46 -0.14 0.77
C 0.74 -0.00 -0.15
O 0.75 0.25 -1.31
O 1.88 -0.24 0.61
N 3.04 -0.13 -0.15
C 4.08 -0.35 0.55
Br 4.15 -0.77 2.38
H -1.97 -1.93 -0.40
H -3.14 -0.82 -1.11
H -1.48 -0.87 -1.74
H -1.74 2.12 0.48
H -3.01 1.53 -0.59
H -1.35 1.67 -1.19
H -0.42 -1.14 1.21
H -0.32 0.57 1.59
H 5.03 -0.29 0.05

19
CN(C)CC(=O)O/N=C\Br conformer 2, 2.98 kJ/mol
C -0.27 2.18 1.13
N -0.52 0.77 1.38
C 0.72 0.05 1.61
C -1.35 0.15 0.36
C -0.68 0.10 -1.00
O -0.55 1.00 -1.76
O -0.17 -1.17 -1.20
N 0.52 -1.29 -2.41
C 1.05 -2.43 -2.54
Br 1.00 -3.85 -1.31
H 0.37 2.36 0.26
H -1.22 2.69 0.97
H 0.21 2.61 2.01
H 0.51 -1.00 1.81
H 1.22 0.48 2.47
H 1.41 0.10 0.75
H -2.26 0.73 0.25
H -1.60 -0.86 0.68
H 1.60 -2.62 -3.45

19
CN(C)CC(=O)O/N=C\Br conformer 3, 2.99 kJ/mol
C 0.41 -0.83 2.08
N -0.63 -0.03 1.46
C -1.94 -0.53 1.86
C -0.52 -0.04 0.03
C 0.68 0.74 -0.47
O 1.47 1.36 0.16
O 0.68 0.61 -1.85
N 1.74 1.29 -2.44
C 1.74 1.18 -3.70
Br 0.50 0.23 -4.74
H 1.39 -0.42 1.83
H 0.30 -0.78 3.17
H 0.36 -1.88 1.77
H -2.72 0.10 1.42
H -2.03 -0.48 2.94
H -2.11 -1.57 1.54
H -1.40 0.43 -0.41
H -0.46 -1.05 -0.40
H 2.53 1.67 -4.25

19
CN(C)CC(=O)O/N=C\Br conformer 4, 3.15 kJ/mol
C 2.02 -0.66 -1.11
N 0.91 0.28 -1.26
C 1.33 1.66 -1.11
C -0.25 -0.07 -0.51
C -0.09 -0.03 1.01
O 0.91 0.27 1.60
O -1.19 -0.36 1.79
N -2.31 -0.69 1.03
C -3.31 -1.00 1.76
Br -3.36 -1.03 3.63
H 1.66 -1.67 -1.30
H 2.78 -0.42 -1.86
H 2.48 -0.63 -0.12
H 0.47 2.32 -1.28
H 2.08 1.89 -1.86
H 1.74 1.88 -0.12
H -0.58 -1.08 -0.78
H -1.08 0.59 -0.77
H -4.22 -1.27 1.26

O=C(O)CNC(=O)c1cccc([N+](=O)[O-])c1

{"conformer": "1", "shape": "O1-C2-O3-H17 0°; O1-C2-C4-N5 -3°; C2-C4-N5-C6 173°; C4-N5-C6-O7 1°; N5-C6-C8-C9 162°", "delta_e_kj_per_mol": 0.00}
{"conformer": "2", "shape": "O1-C2-O3-H17 0°; O1-C2-C4-N5 0°; C2-C4-N5-C6 -179°; C4-N5-C6-O7 0°; N5-C6-C8-C9 -4°", "delta_e_kj_per_mol": 2.64}
{"conformer": "3", "shape": "O1-C2-O3-H17 0°; O1-C2-C4-N5 -7°; C2-C4-N5-C6 -81°; C4-N5-C6-O7 -10°; N5-C6-C8-C9 -163°", "delta_e_kj_per_mol": 3.50}
{"conformer": "4", "shape": "O1-C2-O3-H17 -180°; O1-C2-C4-N5 -120°; C2-C4-N5-C6 -77°; C4-N5-C6-O7 5°; N5-C6-C8-C9 -158°; hydrogen bond O3-H···O7 1.78 Å", "delta_e_kj_per_mol": 6.90}
{"conformer": "5", "shape": "O1-C2-O3-H17 1°; O1-C2-C4-N5 -8°; C2-C4-N5-C6 -83°; C4-N5-C6-O7 -11°; N5-C6-C8-C9 20°", "delta_e_kj_per_mol": 7.02}

NC(=O)[C@H]1N[C@H]1c1ccc(Cl)cc1

{"conformer": "1", "shape": "H14-N1-C2-O3 175°; N1-C2-C4-N5 4°; N5-C6-C7-C8 -38°", "delta_e_kj_per_mol": 0.00}
{"conformer": "2", "shape": "H14-N1-C2-O3 -8°; N1-C2-C4-N5 175°; N5-C6-C7-C8 5°; hydrogen bond N5-H···O3 2.27 Å", "delta_e_kj_per_mol": 9.00}
{"conformer": "3", "shape": "H14-N1-C2-O3 -11°; N1-C2-C4-N5 -173°; N5-C6-C7-C8 10°", "delta_e_kj_per_mol": 19.75}
{"conformer": "4", "shape": "H14-N1-C2-O3 -164°; N1-C2-C4-N5 -113°; N5-C6-C7-C8 -1°", "delta_e_kj_per_mol": 21.96}
{"conformer": "5", "shape": "H14-N1-C2-O3 12°; N1-C2-C4-N5 -24°; N5-C6-C7-C8 146°", "delta_e_kj_per_mol": 23.79}